## Reaction thermochemistry, calculated (isolated molecules, 298.15 K, ±0.9 kcal/mol)

{"reaction": "COC(=O)c1cc2ccc(NC(C)=O)cc2o1 + O -> CC(=O)O + COC(=O)c1cc2ccc(N)cc2o1", "delta_h_kcal_per_mol": 1.4}
{"reaction": "COC(=O)c1cc2ccc(NC(C)=O)cc2o1 + O[N+](=O)[O-] -> COC(=O)c1cc2cc([N+](=O)[O-])c(NC(C)=O)cc2o1 + O", "delta_h_kcal_per_mol": -29.6}
{"reaction": "COC(=O)c1cc2ccc(NC(C)=O)cc2o1 + C -> CC(=O)Nc1ccc2cc(C)oc2c1 + COC=O", "delta_h_kcal_per_mol": 5.1}
{"reaction": "COC(=O)c1cc2ccc(NC(C)=O)cc2o1 + O -> CC(=O)Nc1ccc2cc(C(=O)O)oc2c1 + CO", "delta_h_kcal_per_mol": 5.2}